Calculated conformers (gas phase, atoms numbered as in the SMILES, hydrogens last, ±0.004 eV)

COc1ccc([C@H]2C=C[C@H](C=O)C=C2)cc1

{"conformer": "1", "shape": "C1-O2-C3-C4 -179°; C5-C6-C7-C8 -62°; C9-C10-C11-O12 117°", "delta_e_ev": 0.000}
{"conformer": "2", "shape": "C1-O2-C3-C4 180°; C5-C6-C7-C8 118°; C9-C10-C11-O12 117°", "delta_e_ev": 0.004}
{"conformer": "3", "shape": "C1-O2-C3-C4 1°; C5-C6-C7-C8 119°; C9-C10-C11-O12 7°", "delta_e_ev": 0.043}
{"conformer": "4", "shape": "C1-O2-C3-C4 180°; C5-C6-C7-C8 121°; C9-C10-C11-O12 5°", "delta_e_ev": 0.048}

COc1ccc([C@H]2C=C[C@@H](CC#N)C=C2)cc1

{"conformer": "1", "shape": "C1-O2-C3-C4 0°; C5-C6-C7-C8 -63°; C9-C10-C11-C12 63°", "delta_e_ev": 0.000}
{"conformer": "2", "shape": "C1-O2-C3-C4 -180°; C5-C6-C7-C8 108°; C9-C10-C11-C12 64°", "delta_e_ev": 0.003}
{"conformer": "3", "shape": "C1-O2-C3-C4 0°; C5-C6-C7-C8 117°; C9-C10-C11-C12 63°", "delta_e_ev": 0.011}
{"conformer": "4", "shape": "C1-O2-C3-C4 -180°; C5-C6-C7-C8 -61°; C9-C10-C11-C12 -61°", "delta_e_ev": 0.033}
{"conformer": "5", "shape": "C1-O2-C3-C4 -180°; C5-C6-C7-C8 114°; C9-C10-C11-C12 -175°", "delta_e_ev": 0.038}

COc1ccc([C@H]2C=C[C@@H](OC)C=C2)cc1

{"conformer": "1", "shape": "C1-O2-C3-C4 -179°; C5-C6-C7-C8 -63°; C9-C10-O11-C12 64°", "delta_e_ev": 0.000}
{"conformer": "2", "shape": "C1-O2-C3-C4 179°; C5-C6-C7-C8 118°; C9-C10-O11-C12 63°", "delta_e_ev": 0.005}
{"conformer": "3", "shape": "C1-O2-C3-C4 1°; C5-C6-C7-C8 117°; C9-C10-O11-C12 -76°", "delta_e_ev": 0.047}
{"conformer": "4", "shape": "C1-O2-C3-C4 1°; C5-C6-C7-C8 -62°; C9-C10-O11-C12 -161°", "delta_e_ev": 0.049}

COc1ccc([C@H]2C=C[C@H](OC)C=C2)cc1

{"conformer": "1", "shape": "C1-O2-C3-C4 0°; C5-C6-C7-C8 117°; C9-C10-O11-C12 -63°", "delta_e_ev": 0.000}
{"conformer": "2", "shape": "C1-O2-C3-C4 -180°; C5-C6-C7-C8 117°; C9-C10-O11-C12 -63°", "delta_e_ev": 0.005}
{"conformer": "3", "shape": "C1-O2-C3-C4 -180°; C5-C6-C7-C8 134°; C9-C10-O11-C12 -62°", "delta_e_ev": 0.009}
{"conformer": "4", "shape": "C1-O2-C3-C4 180°; C5-C6-C7-C8 -65°; C9-C10-O11-C12 159°", "delta_e_ev": 0.051}
{"conformer": "5", "shape": "C1-O2-C3-C4 179°; C5-C6-C7-C8 114°; C9-C10-O11-C12 160°", "delta_e_ev": 0.057}

COc1ccc([C@H]2C=C[C@@H]([S@@](C)=O)C=C2)cc1

{"conformer": "1", "shape": "C1-O2-C3-C4 1°; C5-C6-C7-C8 106°; C9-C10-S11-C12 69°", "delta_e_ev": 0.000}
{"conformer": "2", "shape": "C1-O2-C3-C4 0°; C5-C6-C7-C8 -75°; C9-C10-S11-C12 69°", "delta_e_ev": 0.003}
{"conformer": "3", "shape": "C1-O2-C3-C4 180°; C5-C6-C7-C8 122°; C9-C10-S11-C12 -60°", "delta_e_ev": 0.009}
{"conformer": "4", "shape": "C1-O2-C3-C4 180°; C5-C6-C7-C8 -60°; C9-C10-S11-C12 -174°", "delta_e_ev": 0.025}
{"conformer": "5", "shape": "C1-O2-C3-C4 1°; C5-C6-C7-C8 -57°; C9-C10-S11-C12 -174°", "delta_e_ev": 0.025}

COc1ccc([C@H]2C=C[C@H]([S@@](C)=O)C=C2)cc1

{"conformer": "1", "shape": "C1-O2-C3-C4 0°; C5-C6-C7-C8 119°; C9-C10-S11-C12 -58°", "delta_e_ev": 0.000}
{"conformer": "2", "shape": "C1-O2-C3-C4 0°; C5-C6-C7-C8 -60°; C9-C10-S11-C12 -58°", "delta_e_ev": 0.003}
{"conformer": "3", "shape": "C1-O2-C3-C4 -180°; C5-C6-C7-C8 108°; C9-C10-S11-C12 -59°", "delta_e_ev": 0.005}
{"conformer": "4", "shape": "C1-O2-C3-C4 0°; C5-C6-C7-C8 118°; C9-C10-S11-C12 63°", "delta_e_ev": 0.053}
{"conformer": "5", "shape": "C1-O2-C3-C4 179°; C5-C6-C7-C8 116°; C9-C10-S11-C12 65°", "delta_e_ev": 0.056}